## Calculated geometry and vibrations (gas phase, Å, at the energy minimum)

### CC(=O)OC/N=C\Cc1ccccc1, C11H13NO2

Vibrational wavenumbers, cm⁻¹: 19, 39, 43, 64, 79, 96, 135, 192, 258, 300, 347, 368, 411, 413, 470, 526, 564, 607, 616, 628, 703, 713, 758, 796, 861, 867, 881, 935, 968, 994, 997, 1012, 1013, 1018, 1051, 1072, 1076, 1094, 1108, 1124, 1173, 1205, 1218, 1226, 1273, 1304, 1325, 1335, 1371, 1405, 1418, 1430, 1481, 1484, 1487, 1489, 1493, 1536, 1633, 1653, 1722, 1798, 3049, 3063, 3067, 3097, 3112, 3130, 3144, 3170, 3171, 3183, 3186, 3196, 3207
Zero-point energy: 139.3 kcal/mol
Entropy at 298.15 K (vibrations below 60 cm^-1 counted as 60): 490.9 J/(mol K)
Rotational constants (GHz): 1.469, 0.342, 0.288

27
CC(=O)OC/N=C\Cc1ccccc1 C11H13NO2
H 0.3869 -1.1289 1.7134
C -0.5440 -0.5639 1.7249
H 3.2988 3.5141 -1.4015
C -1.4734 -1.0594 0.6421
H 2.5043 0.6691 2.1599
C -3.1706 -1.9820 -1.3775
H -0.2220 -0.3550 -0.9622
C 2.0195 0.7825 1.1933
C -1.1395 -0.8693 -0.7006
O 1.8238 0.8841 -1.4204
C 2.6831 1.5545 -0.9066
H -3.8261 -2.3392 -2.1590
C 3.6014 2.4927 -1.6263
C -0.2925 0.9133 1.5733
C -1.9839 -1.3317 -1.7029
O 2.9340 1.5557 0.4175
H -1.7145 -1.1819 -2.7389
H -4.4336 -2.6662 0.2179
C -3.5117 -2.1659 -0.0432
H 3.5340 2.3198 -2.6942
H 4.6225 2.3647 -1.2772
H -1.1808 1.5373 1.6563
H -2.9325 -1.8510 1.9997
C -2.6653 -1.7052 0.9608
H -1.0071 -0.7287 2.7000
N 0.7960 1.5257 1.3414
H 1.8931 -0.1852 0.7100

### CC(C)(C)C/C=N/CBr, C7H14BrN

Vibrational wavenumbers, cm⁻¹: 22, 44, 93, 102, 224, 243, 271, 278, 302, 318, 334, 366, 393, 410, 472, 593, 649, 752, 886, 928, 942, 952, 954, 963, 988, 1023, 1059, 1090, 1113, 1200, 1229, 1238, 1276, 1279, 1320, 1338, 1403, 1404, 1408, 1433, 1477, 1487, 1490, 1493, 1501, 1513, 1515, 1523, 1708, 3008, 3023, 3025, 3028, 3032, 3046, 3098, 3098, 3103, 3104, 3105, 3108, 3112, 3163
Zero-point energy: 125.9 kcal/mol
Entropy at 298.15 K (vibrations below 60 cm^-1 counted as 60): 442.5 J/(mol K)
Rotational constants (GHz): 2.420, 0.429, 0.402

23
CC(C)(C)C/C=N/CBr C7H14BrN
N -1.9971 -0.1207 1.2363
H 0.3333 -1.0112 1.5586
H 2.9004 -1.0176 -1.1123
C 0.1751 -1.2038 -1.1592
H 1.6698 0.9510 -2.0227
Br -4.1373 0.0666 -0.5217
H 1.7283 1.8113 -0.4831
H -1.0195 1.6354 0.7777
C -3.2399 0.5870 1.1320
H -0.8282 -0.8087 -1.3189
H 0.6324 -1.3765 -2.1343
H 0.1786 1.5235 -1.2869
C 1.0333 -0.2439 -0.3390
C 1.1561 1.0912 -1.0710
C 0.4096 -0.0454 1.0588
H 3.0630 -0.1674 0.4269
H 0.0760 -2.1649 -0.6534
C 2.4243 -0.8408 -0.1470
C -0.9483 0.5687 1.0221
H 2.3699 -1.7926 0.3829
H 1.0727 0.5967 1.6456
H -3.1380 1.6720 1.0823
H -3.9147 0.2902 1.9261

### CC(C)(C)C/C=N/CC#N, C8H14N2

Vibrational wavenumbers, cm⁻¹: 22, 44, 93, 103, 216, 227, 269, 275, 289, 307, 329, 352, 358, 385, 410, 472, 532, 612, 749, 885, 912, 943, 952, 956, 963, 984, 998, 1040, 1056, 1079, 1118, 1218, 1238, 1255, 1280, 1320, 1338, 1363, 1404, 1407, 1413, 1433, 1476, 1485, 1487, 1490, 1493, 1513, 1515, 1523, 1721, 2302, 3006, 3010, 3024, 3025, 3028, 3033, 3096, 3098, 3099, 3104, 3105, 3106, 3110, 3112
Zero-point energy: 130.9 kcal/mol
Entropy at 298.15 K (vibrations below 60 cm^-1 counted as 60): 443.0 J/(mol K)
Rotational constants (GHz): 2.590, 0.610, 0.565

24
CC(C)(C)C/C=N/CC#N C8H14N2
H 0.1416 2.2603 -1.4497
H 0.7017 0.3801 1.7430
N -1.4531 -0.8665 1.4470
H 2.8962 0.9481 0.7508
C 0.1935 0.8018 0.8756
C 1.0734 0.6149 -0.3774
H -0.5185 0.6733 -1.8682
H 1.8308 -1.3140 0.2654
N -2.6362 -3.7835 0.1412
H -3.2927 -1.4948 2.1919
C 2.3910 1.3443 -0.1309
H 2.2243 2.4116 0.0236
H 2.0076 -1.0008 -1.4646
H 3.0585 1.2260 -0.9852
C 1.3487 -0.8690 -0.6056
C -2.7010 -2.7399 0.6332
H 1.0617 1.1535 -2.4698
H -1.8674 0.6075 0.0670
H 0.0581 1.8744 1.0440
H -3.4043 -0.7748 0.5762
C -2.7889 -1.4023 1.2304
H 0.4305 -1.4246 -0.7963
C 0.3943 1.2106 -1.6094
C -1.1501 0.1639 0.7676

### CC(C)(C)C/C=N\CC#N, C8H14N2

Vibrational wavenumbers, cm⁻¹: 39, 57, 94, 132, 208, 221, 252, 275, 286, 330, 333, 348, 400, 403, 412, 474, 557, 639, 757, 822, 920, 942, 952, 955, 963, 974, 980, 1022, 1032, 1069, 1104, 1207, 1238, 1257, 1284, 1320, 1342, 1354, 1404, 1409, 1420, 1435, 1472, 1488, 1492, 1493, 1500, 1515, 1517, 1524, 1708, 2294, 3013, 3024, 3027, 3031, 3050, 3094, 3100, 3101, 3104, 3106, 3109, 3115, 3118, 3123
Zero-point energy: 131.2 kcal/mol
Entropy at 298.15 K (vibrations below 60 cm^-1 counted as 60): 438.8 J/(mol K)
Rotational constants (GHz): 2.063, 0.854, 0.718

24
CC(C)(C)C/C=N\CC#N C8H14N2
N 1.4437 -1.2050 1.8823
C -0.8951 0.5084 -0.3713
N 3.4310 0.2022 -0.5521
C 2.4272 -1.7188 0.9250
H 0.3476 1.7901 0.8738
C 0.0616 1.6820 -0.1738
H -1.7738 1.3151 -2.1769
H -1.9512 -0.4344 -2.0182
H -0.9263 -1.6245 -0.0740
H -0.3810 -0.4801 2.1991
H 2.0059 -2.4743 0.2590
H -0.4140 2.6119 -0.4879
H 0.9735 1.5493 -0.7561
H -0.3881 0.2609 -2.4658
C 0.3113 -0.8279 1.4356
H -2.8454 -0.1208 0.3526
C 3.0035 -0.6509 0.1005
H 0.6035 -1.0054 -0.6840
H -1.9471 0.8678 1.5106
C -2.1634 0.7253 0.4522
H 3.2337 -2.1835 1.4867
H -2.6830 1.6183 0.1037
C -0.2002 -0.8097 0.0255
C -1.2741 0.4040 -1.8462

### CC(C)(C)C/C=N/CC(C)(C)C, C11H23N

Vibrational wavenumbers, cm⁻¹: 28, 48, 54, 95, 124, 198, 226, 227, 250, 269, 271, 279, 282, 299, 305, 332, 339, 370, 384, 403, 409, 413, 482, 530, 591, 745, 773, 879, 918, 938, 944, 951, 953, 955, 957, 961, 964, 981, 1019, 1050, 1061, 1078, 1095, 1116, 1206, 1230, 1237, 1254, 1284, 1296, 1319, 1324, 1337, 1371, 1398, 1399, 1402, 1404, 1409, 1428, 1430, 1473, 1483, 1484, 1486, 1489, 1492, 1493, 1495, 1510, 1511, 1512, 1514, 1523, 1527, 1721, 2954, 2991, 3016, 3021, 3023, 3023, 3025, 3029, 3030, 3046, 3089, 3094, 3097, 3098, 3099, 3101, 3102, 3104, 3105, 3107, 3109, 3116, 3127
Zero-point energy: 202.3 kcal/mol
Entropy at 298.15 K (vibrations below 60 cm^-1 counted as 60): 507.9 J/(mol K)
Rotational constants (GHz): 1.939, 0.381, 0.374

35
CC(C)(C)C/C=N/CC(C)(C)C C11H23N
H -3.8991 0.6212 -1.3448
C 1.8896 -1.5799 -0.1444
H -4.2896 1.6051 0.9503
H -2.2278 2.1575 -0.3068
C 3.7879 -0.6293 -1.4497
C 3.2932 0.2407 0.8267
H 2.5366 0.4514 1.5827
H 1.1157 -1.3948 0.6009
H 1.3841 0.3585 -2.0647
H -1.2732 -1.4103 0.3798
C -2.7195 0.2023 0.4249
H 3.8461 1.1611 0.6317
C -3.3639 -0.2160 -0.8934
C 2.6736 -0.3081 -0.4572
C -1.7082 1.3283 0.1816
H -4.0783 -1.0233 -0.7256
H 2.3386 1.6378 -1.3063
H 3.9882 -0.4856 1.2503
H 3.3783 -1.0367 -2.3749
H 4.3584 0.2673 -1.6973
C 0.5589 1.1159 -0.2868
H 2.5566 -2.3499 0.2460
C -3.7887 0.7335 1.3749
H -4.5444 -0.0295 1.5653
H -3.3540 1.0243 2.3325
C 1.7484 0.7367 -1.1086
H -2.6097 -0.5575 -1.5996
H 1.4045 -1.9695 -1.0404
H -1.3290 1.6904 1.1487
H 0.7447 1.5868 0.6876
H -2.7381 -1.7771 1.2968
H 4.4766 -1.3640 -1.0306
H -1.5130 -0.7059 1.9840
C -2.0168 -0.9943 1.0588
N -0.6265 0.9133 -0.6922

### CC(C)(C)C/C=N\CC(C)(C)C, C11H23N

Vibrational wavenumbers, cm⁻¹: 16, 42, 60, 101, 160, 199, 210, 229, 240, 269, 274, 287, 293, 321, 324, 336, 342, 393, 400, 402, 416, 422, 482, 561, 596, 741, 781, 852, 920, 934, 945, 950, 952, 953, 954, 962, 962, 971, 995, 1028, 1060, 1061, 1076, 1102, 1204, 1215, 1236, 1255, 1280, 1301, 1318, 1328, 1338, 1377, 1397, 1399, 1402, 1404, 1423, 1427, 1430, 1468, 1483, 1487, 1487, 1492, 1493, 1494, 1496, 1509, 1512, 1513, 1516, 1524, 1527, 1710, 2998, 3019, 3021, 3022, 3023, 3025, 3027, 3029, 3048, 3083, 3091, 3095, 3095, 3097, 3097, 3100, 3102, 3103, 3103, 3105, 3111, 3115, 3125
Zero-point energy: 202.5 kcal/mol
Entropy at 298.15 K (vibrations below 60 cm^-1 counted as 60): 503.2 J/(mol K)
Rotational constants (GHz): 1.789, 0.418, 0.400

35
CC(C)(C)C/C=N\CC(C)(C)C C11H23N
H -0.6954 -0.9290 1.4402
C 1.0927 1.0276 0.7550
N 1.4869 0.2981 -0.2095
C -2.3679 2.0098 2.1457
H -0.4399 -0.0421 -1.0430
C 0.9522 -2.4073 -1.1718
H 0.0097 2.7715 1.2308
H -2.9012 2.0839 1.1968
C 2.4330 -1.0470 -2.6535
C 1.0175 -1.2044 -2.1082
C 0.6074 0.0578 -1.3451
H -2.1326 -0.2539 0.6627
C -1.1322 1.1247 2.0092
H 2.4864 -0.2109 -3.3538
C -0.2180 1.7438 0.9317
H -0.9813 -1.5243 -2.8944
H 3.1367 -0.8610 -1.8442
H -2.0931 3.0179 2.4595
H 0.4371 0.3745 3.3224
H -0.0460 2.0429 3.6519
C -1.5596 -0.2803 1.5911
H -0.7624 1.7970 -0.0113
H -1.0936 0.7046 4.1276
H -3.0541 1.5997 2.8880
H 1.8101 1.1587 1.5643
H 0.6745 0.9156 -2.0232
C 0.0385 -1.3962 -3.2622
H 0.0520 -0.5358 -3.9337
H -2.1893 -0.7291 2.3605
H 1.2258 -3.3205 -1.7022
H -0.0573 -2.5368 -0.7750
C -0.4111 1.0584 3.3542
H 0.3000 -2.2809 -3.8437
H 2.7390 -1.9502 -3.1834
H 1.6355 -2.2766 -0.3334